Isomers (computed, gas phase, 298.15 K, machine-learned potential, ±0.9 kJ/mol):

**C10H9F3O2**

| isomer | relative enthalpy (kJ/mol) |
| --- | --- |
| FC(F)(F)O/C=C/OCc1ccccc1 | 0 |
| FC(F)(F)O/C=C\OCc1ccccc1 | 2 |

**C12H10**

| isomer | relative enthalpy (kJ/mol) |
| --- | --- |
| C#C/C=C/c1cccc(C=C)c1 | 0 |
| C#C/C=C\c1cccc(C=C)c1 | 2 |

**C9H16O2**

| isomer | relative enthalpy (kJ/mol) |
| --- | --- |
| CO[C@H](C=O)/C=C/C(C)(C)C | 0 |
| CO[C@H](C=O)/C=C\C(C)(C)C | 17 |